# Computed geometry and vibrations (isolated molecules, Å, at the energy minimum)

## COC[C@H]1CC(=O)NC1=O, C6H9NO3

Vibrational wavenumbers, cm⁻¹: 30, 69, 108, 140, 186, 222, 288, 329, 399, 501, 556, 579, 621, 639, 663, 765, 810, 897, 943, 944, 1018, 1076, 1118, 1173, 1186, 1200, 1203, 1236, 1250, 1287, 1337, 1343, 1372, 1378, 1416, 1463, 1482, 1501, 1510, 1526, 1803, 1847, 2991, 3003, 3041, 3063, 3086, 3092, 3142, 3148, 3628
Zero-point energy: 4.191 eV
Entropy at 298.15 K (vibrations below 60 cm^-1 counted as 60): 407.5 J/(mol K)
Rotational constants (GHz): 1.945, 1.033, 0.844

19
COC[C@H]1CC(=O)NC1=O C6H9NO3
C -1.45 1.30 -1.92
O -0.67 0.80 -0.86
C -0.20 -0.50 -1.14
C 0.52 -0.99 0.10
C 1.63 -0.05 0.59
C 1.19 0.41 1.97
O 1.75 1.18 2.70
N 0.00 -0.24 2.26
C -0.47 -1.06 1.25
O -1.49 -1.69 1.29
H -1.79 2.29 -1.62
H -2.32 0.67 -2.10
H -0.87 1.38 -2.84
H 0.48 -0.49 -2.00
H -1.03 -1.17 -1.36
H 0.89 -2.00 -0.08
H 2.60 -0.54 0.69
H 1.75 0.82 -0.04
H -0.51 -0.09 3.12

## Nc1ccc([C@H](CC2CC2)C(=O)O)cc1, C12H15NO2

Vibrational wavenumbers, cm⁻¹: 32, 44, 48, 68, 74, 112, 165, 182, 254, 275, 286, 329, 364, 389, 401, 416, 505, 513, 550, 610, 635, 637, 660, 720, 745, 780, 808, 827, 830, 834, 846, 854, 881, 942, 950, 967, 976, 1016, 1034, 1048, 1074, 1089, 1101, 1136, 1146, 1150, 1183, 1201, 1204, 1221, 1228, 1260, 1270, 1306, 1309, 1340, 1354, 1373, 1416, 1429, 1472, 1474, 1480, 1519, 1558, 1634, 1657, 1675, 1806, 3040, 3073, 3095, 3139, 3146, 3164, 3168, 3170, 3184, 3188, 3226, 3240, 3566, 3669, 3764
Zero-point energy: 6.850 eV
Entropy at 298.15 K (vibrations below 60 cm^-1 counted as 60): 506.1 J/(mol K)
Rotational constants (GHz): 1.072, 0.318, 0.287

30
Nc1ccc([C@H](CC2CC2)C(=O)O)cc1 C12H15NO2
N 0.84 -1.40 4.74
C 0.73 -1.13 3.37
C 1.70 -0.39 2.70
C 1.55 -0.08 1.36
C 0.43 -0.48 0.65
C 0.26 -0.10 -0.81
C -0.97 0.79 -1.04
C -1.07 1.27 -2.46
C -0.26 2.46 -2.89
C -1.75 2.58 -2.75
C 0.15 -1.37 -1.62
O -0.88 -1.94 -1.89
O 1.35 -1.85 -1.99
C -0.55 -1.22 1.32
C -0.40 -1.54 2.66
H 0.33 -2.22 5.04
H 1.79 -1.43 5.07
H 2.58 -0.07 3.24
H 2.33 0.49 0.86
H 1.16 0.42 -1.14
H -1.87 0.24 -0.77
H -0.89 1.64 -0.37
H -1.20 0.50 -3.21
H 0.35 2.94 -2.13
H 0.16 2.48 -3.88
H -2.14 3.13 -1.90
H -2.34 2.66 -3.65
H 1.19 -2.68 -2.45
H -1.42 -1.56 0.78
H -1.17 -2.12 3.16